Calculated bond lengths and angles (gas phase, atoms numbered as in the SMILES, hydrogens last)

**O=C(Cc1ccco1)OCOc1ccccc1**

| bond | length (Å) |
| --- | --- |
| O1=C2 | 1.203 |
| C2-C3 | 1.511 |
| C3-C4 | 1.489 |
| C4:C5 | 1.357 |
| C5:C6 | 1.432 |
| C6:C7 | 1.354 |
| C7:O8 | 1.359 |
| C2-O9 | 1.346 |
| O9-C10 | 1.429 |
| C10-O11 | 1.386 |
| O11-C12 | 1.375 |
| C12:C13 | 1.390 |
| C13:C14 | 1.394 |
| C14:C15 | 1.387 |
| C15:C16 | 1.393 |
| C16:C17 | 1.386 |
| O8:C4 | 1.361 |
| C17:C12 | 1.392 |
| C3-H18 | 1.089 |
| C3-H19 | 1.086 |
| C5-H20 | 1.076 |
| C6-H21 | 1.075 |
| C7-H22 | 1.074 |
| C10-H23 | 1.084 |
| C10-H24 | 1.088 |
| C13-H25 | 1.080 |
| C14-H26 | 1.081 |
| C15-H27 | 1.080 |
| C16-H28 | 1.081 |
| C17-H29 | 1.080 |

| angle | value (degrees) |
| --- | --- |
| O1-C2-C3 | 124.9 |
| O1-C2-O9 | 124.6 |
| C3-C2-O9 | 110.5 |
| C2-C3-C4 | 109.6 |
| C3-C4-C5 | 132.8 |
| C3-C4-O8 | 116.9 |
| C5-C4-O8 | 110.3 |
| C4-C5-C6 | 106.2 |
| C5-C6-C7 | 106.0 |
| C6-C7-O8 | 110.7 |
| C7-O8-C4 | 106.9 |
| C2-O9-C10 | 117.8 |
| O9-C10-O11 | 108.7 |
| C10-O11-C12 | 118.0 |

**Nc1ccc(CN=C=O)cc1**

| bond | length (Å) |
| --- | --- |
| N1-C2 | 1.394 |
| C2:C3 | 1.396 |
| C3:C4 | 1.388 |
| C4:C5 | 1.392 |
| C5-C6 | 1.501 |
| C6-N7 | 1.457 |
| N7=C8 | 1.205 |
| C8=O9 | 1.171 |
| C5:C10 | 1.394 |
| C10:C11 | 1.386 |
| C11:C2 | 1.397 |
| N1-H12 | 1.006 |
| N1-H13 | 1.006 |
| C3-H14 | 1.082 |
| C4-H15 | 1.083 |
| C6-H16 | 1.089 |
| C6-H17 | 1.088 |
| C10-H18 | 1.083 |
| C11-H19 | 1.082 |

| angle | value (degrees) |
| --- | --- |
| N1-C2-C3 | 120.7 |
| N1-C2-C11 | 120.5 |
| C3-C2-C11 | 118.7 |
| C2-C3-C4 | 120.4 |
| C3-C4-C5 | 121.1 |
| C4-C5-C6 | 121.0 |
| C4-C5-C10 | 118.3 |
| C6-C5-C10 | 120.7 |
| C5-C6-N7 | 113.2 |
| C6-N7-C8 | 132.8 |
| N7-C8-O9 | 173.4 |
| C5-C10-C11 | 121.1 |
| C10-C11-C2 | 120.4 |

**Cc1nc(C(=O)Nc2ccccc2)ns1**

| bond | length (Å) |
| --- | --- |
| C1-C2 | 1.489 |
| C2:N3 | 1.310 |
| N3:C4 | 1.369 |
| C4-C5 | 1.507 |
| C5=O6 | 1.212 |
| C5-N7 | 1.361 |
| N7-C8 | 1.403 |
| C8:C9 | 1.397 |
| C9:C10 | 1.386 |
| C10:C11 | 1.391 |
| C11:C12 | 1.389 |
| C12:C13 | 1.392 |
| C4:N14 | 1.312 |
| N14:S15 | 1.639 |
| S15:C2 | 1.712 |
| C13:C8 | 1.395 |
| C1-H16 | 1.088 |
| C1-H17 | 1.088 |
| C1-H18 | 1.087 |
| N7-H19 | 1.009 |
| C9-H20 | 1.083 |
| C10-H21 | 1.081 |
| C11-H22 | 1.080 |
| C12-H23 | 1.081 |
| C13-H24 | 1.077 |

| angle | value (degrees) |
| --- | --- |
| C1-C2-N3 | 124.6 |
| C1-C2-S15 | 124.6 |
| N3-C2-S15 | 110.8 |
| C2-N3-C4 | 109.0 |
| N3-C4-C5 | 120.2 |
| N3-C4-N14 | 119.6 |
| C5-C4-N14 | 120.2 |
| C4-C5-O6 | 122.0 |
| C4-C5-N7 | 111.5 |
| O6-C5-N7 | 126.5 |
| C5-N7-C8 | 128.2 |
| N7-C8-C9 | 116.9 |
| N7-C8-C13 | 123.3 |
| C9-C8-C13 | 119.8 |

**CC(C)(C)BCc1ccc(Cl)cc1**

| bond | length (Å) |
| --- | --- |
| C1-C2 | 1.547 |
| C2-C3 | 1.527 |
| C2-C4 | 1.529 |
| C2-B5 | 1.569 |
| B5-C6 | 1.571 |
| C6-C7 | 1.515 |
| C7:C8 | 1.398 |
| C8:C9 | 1.389 |
| C9:C10 | 1.388 |
| C10-Cl11 | 1.732 |
| C10:C12 | 1.388 |
| C12:C13 | 1.389 |
| C13:C7 | 1.396 |
| C1-H14 | 1.091 |
| C1-H15 | 1.091 |
| C1-H16 | 1.093 |
| C3-H17 | 1.091 |
| C3-H18 | 1.091 |
| C3-H19 | 1.093 |
| C4-H20 | 1.091 |
| C4-H21 | 1.093 |
| C4-H22 | 1.090 |
| B5-H23 | 1.198 |
| C6-H24 | 1.089 |
| C6-H25 | 1.089 |
| C8-H26 | 1.082 |
| C9-H27 | 1.080 |
| C12-H28 | 1.080 |
| C13-H29 | 1.082 |

| angle | value (degrees) |
| --- | --- |
| C1-C2-C3 | 108.6 |
| C1-C2-C4 | 108.5 |
| C1-C2-B5 | 101.1 |
| C3-C2-C4 | 109.6 |
| C3-C2-B5 | 116.1 |
| C4-C2-B5 | 112.3 |
| C2-B5-C6 | 125.2 |
| B5-C6-C7 | 100.3 |
| C6-C7-C8 | 120.5 |
| C6-C7-C13 | 121.2 |
| C8-C7-C13 | 118.2 |
| C7-C8-C9 | 121.3 |
| C8-C9-C10 | 119.2 |
| C9-C10-Cl11 | 119.6 |